**Proton affinities (computed, isolated molecules, 298.15 K, ±2 kJ/mol)**

**C#CCC(CCF)C(C)=O**

ion formed: atom | proton affinity (kJ/mol)
- C#CCC(CCF)C(C)=[OH+]: O | 845.9

**C#CCC(CCOC(C)=O)OC**

- C#CCC(CCOC(C)=[OH+])OC: O | 897.2
- C#CCC(CCOC(C)=O)[OH+]C: O | 896.7

**C#CCC(CCS(C)(=O)=O)c1ccccc1**

- C#CCC(CCS(C)(=O)=[OH+])c1ccccc1: O | 856.8

**C#CCCC(C#N)CCl**

- C#CCCC(C#[NH+])CCl: N | 798.1

**C#CCCC(CC(C)=O)C(C)C**

- C#CCCC(CC(C)=[OH+])C(C)C: O | 879.4

**C#CCCC(COC(C)=O)NC(C)=O**

- C#CCCC(COC(C)=O)NC(C)=[OH+]: O | 926.9

**C#CCCC(Cl)CO**

- C#CCCC(Cl)C[OH2+]: O | 823.8

**C=CC(CCCO)Cc1ccccc1**

- C=CC(CCC[OH2+])Cc1ccccc1: O | 844.3

**C=CC(CCCl)CC(=O)O**

- C=CC(CCCl)CC(O)=[OH+]: O | 838.1

**C=CC(CCS)C[N+](=O)[O-]**

- C=CC(CC[SH2+])C[N+](=O)[O-]: S | 789.3